Calculated isomers (isolated molecules, 298.15 K)

C11H12N8 (±0.8 kcal/mol):

| isomer | relative enthalpy (kcal/mol) |
| --- | --- |
| NNc1cc(NCc2ccc3nc[nH]c3c2)nnn1 | 11.1 |
| Cc1cnc2[nH]nc(/C=C\c3ncn[nH]3)c2c1NN | 0.0 |

C6H11FO3S (±0.2 kcal/mol):

| isomer | relative enthalpy (kcal/mol) |
| --- | --- |
| CS(=O)(=O)[C@H]1CCC[C@@H](F)O1 | 2.9 |
| CS(=O)(=O)[C@H]1CCC[C@H](F)O1 | 0.0 |

C15H15F5N2SSi (±0.3 kcal/mol):

| isomer | relative enthalpy (kcal/mol) |
| --- | --- |
| C[Si](C)(C)c1cc(F)c(C(F)F)cc1/C=C(/c1ncns1)C(F)F | 1.2 |
| C[Si](C)(C)c1cc(F)c(C(F)F)cc1/C=C(\c1ncns1)C(F)F | 0.0 |

C9H6N8O3S2 (±0.3 kcal/mol):

| isomer | relative enthalpy (kcal/mol) |
| --- | --- |
| O=S(=O)(N/C(=C/c1ncco1)c1nnns1)c1nccnn1 | 2.1 |
| O=S(=O)(N/C(=C\c1ncco1)c1nnns1)c1nccnn1 | 0.0 |